Computed torsional energies (gas phase, the rest relaxed at each angle, atoms numbered as in the SMILES, hydrogens last, ±0.1 kcal/mol)

CS/C=N/N

| C1-S2-C3-N4 angle (degrees) | relative energy (kcal/mol) |
| --- | --- |
| -120 | 3.9 |
| -60 | 4.2 |
| 0 | 0.0 |
| 60 | 4.2 |
| 120 | 3.9 |
| 180 | 3.1 |

CC(=O)N[C@@H]1CCCO1

| C2-N4-C5-C6 angle (degrees) | relative energy (kcal/mol) |
| --- | --- |
| -120 | 1.0 |
| -60 | 0.6 |
| 0 | 2.5 |
| 60 | 0.8 |
| 120 | 7.1 |
| 180 | 2.4 |

N#Cc1cc(C(F)F)on1

| C4-C5-C6-F7 angle (degrees) | relative energy (kcal/mol) |
| --- | --- |
| -120 | 0.1 |
| -60 | 0.5 |
| 0 | 0.0 |
| 60 | 0.5 |
| 120 | 0.1 |
| 180 | 2.1 |